**Calculated effects of one substituent (gas phase, 298.15 K, machine-learned potential, ±3 kJ/mol)**

**Hydration of the carbonyl group with O**

substituent: molecule | product | reaction enthalpy (kJ/mol)
nitro: C=Cc1cccc(C(=O)C[N+](=O)[O-])c1 | C=Cc1cccc(C(O)(O)C[N+](=O)[O-])c1 | -35
mercapto: C=Cc1cccc(C(=O)CS)c1 | C=Cc1cccc(C(O)(O)CS)c1 | -30
methylsulfonyl: C=Cc1cccc(C(=O)CS(C)(=O)=O)c1 | C=Cc1cccc(C(O)(O)CS(C)(=O)=O)c1 | -30
carboxy: C=Cc1cccc(C(=O)CC(=O)O)c1 | C=Cc1cccc(C(O)(O)CC(=O)O)c1 | -29
methoxycarbonyl: C=Cc1cccc(C(=O)CC(=O)OC)c1 | C=Cc1cccc(C(O)(O)CC(=O)OC)c1 | -29
dimethylamino: C=Cc1cccc(C(=O)CN(C)C)c1 | C=Cc1cccc(C(O)(O)CN(C)C)c1 | -29
methoxy: C=Cc1cccc(C(=O)COC)c1 | C=Cc1cccc(C(O)(O)COC)c1 | -28
aminomethyl: C=Cc1cccc(C(=O)CCN)c1 | C=Cc1cccc(C(O)(O)CCN)c1 | -26
acetoxy: C=Cc1cccc(C(=O)COC(C)=O)c1 | C=Cc1cccc(C(O)(O)COC(C)=O)c1 | -25
cyano: C=Cc1cccc(C(=O)CC#N)c1 | C=Cc1cccc(C(O)(O)CC#N)c1 | -25
carbamoyl: C=Cc1cccc(C(=O)CC(N)=O)c1 | C=Cc1cccc(C(O)(O)CC(N)=O)c1 | -24
ethynyl: C#CCC(=O)c1cccc(C=C)c1 | C#CCC(O)(O)c1cccc(C=C)c1 | -23
acetamido: C=Cc1cccc(C(=O)CNC(C)=O)c1 | C=Cc1cccc(C(O)(O)CNC(C)=O)c1 | -23
vinyl: C=CCC(=O)c1cccc(C=C)c1 | C=CCC(O)(O)c1cccc(C=C)c1 | -23
phenyl: C=Cc1cccc(C(=O)Cc2ccccc2)c1 | C=Cc1cccc(C(O)(O)Cc2ccccc2)c1 | -21
hydroxy: C=Cc1cccc(C(=O)CO)c1 | C=Cc1cccc(C(O)(O)CO)c1 | -20
trifluoromethyl: C=Cc1cccc(C(=O)CC(F)(F)F)c1 | C=Cc1cccc(C(O)(O)CC(F)(F)F)c1 | -20
methyl: C=Cc1cccc(C(=O)CC)c1 | C=Cc1cccc(C(O)(O)CC)c1 | -14
benzyl: C=Cc1cccc(C(=O)CCc2ccccc2)c1 | C=Cc1cccc(C(O)(O)CCc2ccccc2)c1 | -13
isopropyl: C=Cc1cccc(C(=O)CC(C)C)c1 | C=Cc1cccc(C(O)(O)CC(C)C)c1 | -9

**Hydrogenation of the C#C bond to C=C with [H][H]**

fluoro: N#CCC#CCF | N#CCC=CCF | -194
acetoxy: CC(=O)OCC#CCC#N | CC(=O)OCC=CCC#N | -190
bromo: N#CCC#CCBr | N#CCC=CCBr | -190
hydroxy: N#CCC#CCO | N#CCC=CCO | -187
methoxycarbonyl: COC(=O)CC#CCC#N | COC(=O)CC=CCC#N | -183
amino: N#CCC#CCN | N#CCC=CCN | -182
formyl: N#CCC#CCC=O | N#CCC=CCC=O | -181
dimethylamino: CN(C)CC#CCC#N | CN(C)CC=CCC#N | -180
chloromethyl: N#CCC#CCCCl | N#CCC=CCCCl | -180
cyclopropyl: N#CCC#CCC1CC1 | N#CCC=CCC1CC1 | -178
vinyl: C=CCC#CCC#N | C=CCC=CCC#N | -178
H: CC#CCC#N | CC=CCC#N | -176
carbamoyl: N#CCC#CCC(N)=O | N#CCC=CCC(N)=O | -176
ethyl: CCCC#CCC#N | CCCC=CCC#N | -176

**Loss of carbon dioxide**

cyano: N#CC(Nc1cccs1)C(=O)O | N#CCNc1cccs1 + O=C=O | -45
carboxy: O=C(O)C(Nc1cccs1)C(=O)O | O=C(O)CNc1cccs1 + O=C=O | -31
dihydroxyboryl: O=C(O)C(Nc1cccs1)B(O)O | OB(O)CNc1cccs1 + O=C=O | -27
H: O=C(O)CNc1cccs1 | CNc1cccs1 + O=C=O | -26
methylthio: CSC(Nc1cccs1)C(=O)O | CSCNc1cccs1 + O=C=O | -26
carbamoyl: NC(=O)C(Nc1cccs1)C(=O)O | NC(=O)CNc1cccs1 + O=C=O | -15